## Conformers of C#CC[C@H](C=C)C[C@@H](C=C)C1CC1, computed (gas phase, atoms numbered as in the SMILES, hydrogens last, ±0.1 kcal/mol)

conformer: shape, relative energy (kcal/mol)
1: C2-C3-C4-C5 -175°; C3-C4-C5-C6 119°; C3-C4-C7-C8 -173°; C4-C7-C8-C9 62°; C7-C8-C9-C10 -128°, 0.00
2: C2-C3-C4-C5 -175°; C3-C4-C5-C6 116°; C3-C4-C7-C8 -173°; C4-C7-C8-C9 67°; C7-C8-C9-C10 -119°, 0.74
3: C2-C3-C4-C5 -65°; C3-C4-C5-C6 -11°; C3-C4-C7-C8 -177°; C4-C7-C8-C9 58°; C7-C8-C9-C10 -122°, 1.00
4: C2-C3-C4-C5 71°; C3-C4-C5-C6 -7°; C3-C4-C7-C8 -173°; C4-C7-C8-C9 58°; C7-C8-C9-C10 -121°, 1.03
5: C2-C3-C4-C5 -178°; C3-C4-C5-C6 1°; C3-C4-C7-C8 47°; C4-C7-C8-C9 61°; C7-C8-C9-C10 -131°, 1.58